Isomers, calculated (gas phase, 298.15 K, ±2 kJ/mol)

C11H16F2:

isomer,ΔH relative to the lowest isomer listed (kJ/mol)
CC(C)(C)/C=C/C=C/C=C/C(F)F,0
C=C[C@H](C[C@H](C=C)C(F)F)C1CC1,86

C6H15NSSi:

isomer,ΔH relative to the lowest isomer listed (kJ/mol)
C[Si](C)(C)N1CCCS1,0
CSC(=N)C[Si](C)(C)C,18
C[Si](C)(C)CC(=S)CN,50
CSCC(=N)[Si](C)(C)C,64
CS[C@@H]1C[N@]1[Si](C)(C)C,75
C[Si](C)(C)C(=S)CCN,78
CSC/N=C/[Si](C)(C)C,99
CS[N@@]1C[C@H]1[Si](C)(C)C,172